**Bond dissociation enthalpy by substituent (calculated, gas phase, 298.15 K, from a machine-learned potential, ±0.5 kcal/mol)**

| substituent | molecule | product | bond dissociation enthalpy (kcal/mol) |
| --- | --- | --- | --- |
| carbamoyl | CCCC(=O)CC(N)=O | [CH2]CC + NC(=O)C[C]=O | 85.6 |
| methylsulfonyl | CCCC(=O)CS(C)(=O)=O | [CH2]CC + CS(=O)(=O)C[C]=O | 88.0 |
| bromo | CCCC(=O)CBr | [CH2]CC + O=[C]CBr | 83.7 |
| methylperoxy | CCCC(=O)COOC | [CH2]CC + COOC[C]=O | 84.5 |
| chloro | CCCC(=O)CCl | [CH2]CC + O=[C]CCl | 84.2 |

| substituent | molecule | product | bond dissociation enthalpy (kcal/mol) |
| --- | --- | --- | --- |
| acetamido | CC(=O)Nc1cccc(S(=O)(=O)NCC=O)c1 | CC(=O)Nc1c[c]cc(S(=O)(=O)NCC=O)c1 + [H] | 113.0 |
| ethyl | CCc1cccc(S(=O)(=O)NCC=O)c1 | CCc1c[c]cc(S(=O)(=O)NCC=O)c1 + [H] | 112.9 |
| formyl | O=CCNS(=O)(=O)c1cccc(C=O)c1 | O=CCNS(=O)(=O)c1c[c]cc(C=O)c1 + [H] | 113.3 |
| acetyl | CC(=O)c1cccc(S(=O)(=O)NCC=O)c1 | CC(=O)c1c[c]cc(S(=O)(=O)NCC=O)c1 + [H] | 113.2 |
| dimethylamino | CN(C)c1cccc(S(=O)(=O)NCC=O)c1 | CN(C)c1c[c]cc(S(=O)(=O)NCC=O)c1 + [H] | 112.5 |

| substituent | molecule | product | bond dissociation enthalpy (kcal/mol) |
| --- | --- | --- | --- |
| chloro | NC(Cl)C(=O)OCC(=O)O | NC(Cl)C([O])=O + [CH2]C(=O)O | 85.5 |
| carboxy | NC(C(=O)O)C(=O)OCC(=O)O | NC(C([O])=O)C(=O)O + [CH2]C(=O)O | 85.5 |
| acetamido | CC(=O)NC(N)C(=O)OCC(=O)O | CC(=O)NC(N)C([O])=O + [CH2]C(=O)O | 84.1 |
| nitro | NC(C(=O)OCC(=O)O)[N+](=O)[O-] | NC(C([O])=O)[N+](=O)[O-] + [CH2]C(=O)O | 85.4 |
| methoxy | COC(N)C(=O)OCC(=O)O | COC(N)C([O])=O + [CH2]C(=O)O | 84.3 |